**Bonds broken and formed, calculated (isolated molecules, 298.15 K, bond dissociation enthalpies in kcal/mol, ±0.6 kcal/mol)**

CN(C)c1cc2cccc(-c3ccccc3)c2[nH]1 + OO → Oc1ccccc1 + CN(C)c1cc2cccc(O)c2[nH]1: ΔH -53.5 kcal/mol
  broken: C-C in CN(C)c1cc2cccc(-c3ccccc3)c2[nH]1 119.6, O-O in OO 50.1
  formed: C-O in Oc1ccccc1 111.3, C-O in CN(C)c1cc2cccc(O)c2[nH]1 111.9

CN(C)c1cc2cccc(CN)c2[nH]1 + S → CN(C)c1cc2cccc(S)c2[nH]1 + CN: ΔH 7.6 kcal/mol
  broken: C-C in CN(C)c1cc2cccc(CN)c2[nH]1 99.8, S-H in S 90.9
  formed: C-S in CN(C)c1cc2cccc(S)c2[nH]1 90.4, C-H in CN 92.7

CN(C)c1cc2cccc(N(C)C)c2[nH]1 + F → CN(C)c1cccc2cc(F)[nH]c12 + CNC: ΔH 15.4 kcal/mol
  broken: C-N in CN(C)c1cc2cccc(N(C)C)c2[nH]1 102.6, F-H in F 136.3
  formed: C-F in CN(C)c1cccc2cc(F)[nH]c12 129.7, N-H in CNC 93.8

CN(C)c1cc2cccc(O)c2[nH]1 + F → CN(C)c1cc2cccc(F)c2[nH]1 + O: ΔH 3.4 kcal/mol
  broken: C-O in CN(C)c1cc2cccc(O)c2[nH]1 111.9, F-H in F 136.3
  formed: C-F in CN(C)c1cc2cccc(F)c2[nH]1 126.2, O-H in O 118.6